Reaction thermochemistry, calculated (isolated molecules, 298.15 K, machine-learned potential, ±3 kJ/mol)

reaction                                                                                                 type                                             reaction enthalpy (kJ/mol)  Gibbs energy of reaction (kJ/mol)
C=Cc1ccncc1Cc1ccccc1 + nitric acid (O[N+](=O)[O-]) → C=Cc1c(Cc2ccccc2)cncc1[N+](=O)[O-] + water (O)      nitration of the aromatic ring with nitric acid  -99.9                       -93.9
CC(=O)Oc1cncc(C(C)=O)c1 + nitric acid (O[N+](=O)[O-]) → CC(=O)Oc1cc(C(C)=O)cnc1[N+](=O)[O-] + water (O)  nitration of the aromatic ring with nitric acid  -103.8                      -97.5
COCC(N)CBr + chlorine (ClCl) → COCC(N)(Cl)CBr + hydrogen chloride (Cl)                                   chlorination of a saturated carbon               -138.3                      -135.7
C=CC(OC=CC(C)C)C1CCC1 + hydrogen chloride (Cl) → CC(C)C=COC(C(C)Cl)C1CCC1                                addition of hydrogen chloride to the C=C bond    -72.5                       -26.5
NCC1(Br)CCC1 + hydrogen ([H][H]) → CCCC(Br)CN                                                            opening of the four-membered ring with hydrogen  -134.5                      -106.5
CS(=O)C#CCF + methane (C) → CC#CS(C)=O + fluoromethane (CF)                                              exchange of groups with methane                  -1.3                        -7.3